# Effects of one substituent, calculated (isolated molecules, 298.15 K, ±0.02 eV)

## Bond dissociation enthalpy

substituent	molecule	product	bond dissociation enthalpy (eV)
H	sulfooxybenzene, O=S(=O)(O)Oc1ccccc1	O=S(=O)(O)Oc1c[c]ccc1 + [H]	4.913
methyl	Cc1ccc(OS(=O)(=O)O)cc1	Cc1[c]cc(OS(=O)(=O)O)cc1 + [H]	4.906
fluoro	O=S(=O)(O)Oc1ccc(F)cc1	O=S(=O)(O)Oc1c[c]c(F)cc1 + [H]	5.024
ethynyl	C#Cc1ccc(OS(=O)(=O)O)cc1	C#Cc1[c]cc(OS(=O)(=O)O)cc1 + [H]	4.968
methylthio	CSc1ccc(OS(=O)(=O)O)cc1	CSc1[c]cc(OS(=O)(=O)O)cc1 + [H]	4.886
dimethylamino	CN(C)c1ccc(OS(=O)(=O)O)cc1	CN(C)c1[c]cc(OS(=O)(=O)O)cc1 + [H]	4.848
methoxycarbonyl	COC(=O)c1ccc(OS(=O)(=O)O)cc1	COC(=O)c1[c]cc(OS(=O)(=O)O)cc1 + [H]	4.955
methylsulfonyl	CS(=O)(=O)c1ccc(OS(=O)(=O)O)cc1	CS(=O)(=O)c1[c]cc(OS(=O)(=O)O)cc1 + [H]	4.984

## Proton affinity

substituent	molecule	product	proton affinity (eV)
amino	CC(=O)Oc1ccc(N)nc1	CC(=O)Oc1ccc(N)[nH+]c1	9.829
methoxy	COc1ccc(OC(C)=O)cn1	COc1ccc(OC(C)=O)c[nH+]1	9.686
H	3-acetoxypyridine, CC(=O)Oc1cccnc1	CC(=O)Oc1ccc[nH+]c1	9.693
vinyl	C=Cc1ccc(OC(C)=O)cn1	C=Cc1ccc(OC(C)=O)c[nH+]1	9.795
methylsulfonyl	CC(=O)Oc1ccc(S(C)(=O)=O)nc1	CC(=O)Oc1ccc(S(C)(=O)=O)[nH+]c1	9.395
fluoro	CC(=O)Oc1ccc(F)nc1	CC(=O)Oc1ccc(F)[nH+]c1	9.239
acetyl	CC(=O)Oc1ccc(C(C)=O)nc1	CC(=O)Oc1ccc(C(C)=O)[nH+]c1	9.678
trifluoromethyl	CC(=O)Oc1ccc(C(F)(F)F)nc1	CC(=O)Oc1ccc(C(F)(F)F)[nH+]c1	9.273
dimethylamino	CC(=O)Oc1ccc(N(C)C)nc1	CC(=O)Oc1ccc(N(C)C)[nH+]c1	10.084
acetoxy	CC(=O)Oc1ccc(OC(C)=O)nc1	CC(=O)Oc1ccc(OC(C)=O)[nH+]c1	9.772
formyl	CC(=O)Oc1ccc(C=O)nc1	CC(=O)Oc1ccc(C=O)[nH+]c1	9.513
ethynyl	C#Cc1ccc(OC(C)=O)cn1	C#Cc1ccc(OC(C)=O)c[nH+]1	9.710
mercapto	CC(=O)Oc1ccc(S)nc1	CC(=O)Oc1ccc(S)[nH+]c1	9.567
isopropyl	CC(=O)Oc1ccc(C(C)C)nc1	CC(=O)Oc1ccc(C(C)C)[nH+]c1	9.905
cyclopropyl	CC(=O)Oc1ccc(C2CC2)nc1	CC(=O)Oc1ccc(C2CC2)[nH+]c1	9.848
methoxycarbonyl	COC(=O)c1ccc(OC(C)=O)cn1	COC(=O)c1ccc(OC(C)=O)c[nH+]1	9.821
acetamido	CC(=O)Nc1ccc(OC(C)=O)cn1	CC(=O)Nc1ccc(OC(C)=O)c[nH+]1	9.961
benzyl	CC(=O)Oc1ccc(Cc2ccccc2)nc1	CC(=O)Oc1ccc(Cc2ccccc2)[nH+]c1	10.071
chloro	CC(=O)Oc1ccc(Cl)nc1	CC(=O)Oc1ccc(Cl)[nH+]c1	9.423
carbamoyl	CC(=O)Oc1ccc(C(N)=O)nc1	CC(=O)Oc1ccc(C(N)=O)[nH+]c1	9.592
bromo	CC(=O)Oc1ccc(Br)nc1	CC(=O)Oc1ccc(Br)[nH+]c1	9.462
phenyl	CC(=O)Oc1ccc(-c2ccccc2)nc1	CC(=O)Oc1ccc(-c2ccccc2)[nH+]c1	9.932
tert-butyl	CC(=O)Oc1ccc(C(C)(C)C)nc1	CC(=O)Oc1ccc(C(C)(C)C)[nH+]c1	9.967
hydroxymethyl	CC(=O)Oc1ccc(CO)nc1	CC(=O)Oc1ccc(CO)[nH+]c1	9.897
nitro	CC(=O)Oc1ccc([N+](=O)[O-])nc1	CC(=O)Oc1ccc([N+](=O)[O-])[nH+]c1	9.133
carboxy	CC(=O)Oc1ccc(C(=O)O)nc1	CC(=O)Oc1ccc(C(=O)O)[nH+]c1	9.535
cyano	CC(=O)Oc1ccc(C#N)nc1	CC(=O)Oc1ccc(C#N)[nH+]c1	9.133
aminomethyl	CC(=O)Oc1ccc(CN)nc1	CC(=O)Oc1ccc(CN)[nH+]c1	10.162
hydroxy	CC(=O)Oc1ccc(O)nc1	CC(=O)Oc1ccc(O)[nH+]c1	9.488
methylthio	CSc1ccc(OC(C)=O)cn1	CSc1ccc(OC(C)=O)c[nH+]1	9.724
ethyl	CCc1ccc(OC(C)=O)cn1	CCc1ccc(OC(C)=O)c[nH+]1	9.879